Computed heats of reaction (gas phase, 298.15 K, machine-learned potential, ±4 kJ/mol)

| reaction | type | reaction enthalpy (kJ/mol) | Gibbs energy of reaction (kJ/mol) |
| --- | --- | --- | --- |
| O=C(Nc1nnsn1)NC1(F)CCNCCC1O + chlorine (ClCl) ⇌ O=C(Nc1nnsn1)NC1(F)CCNCC(Cl)C1O + hydrogen chloride (Cl) | chlorination of a saturated carbon | -106.4 | -103.6 |
| O=C(Nc1nnsn1)NC1(F)CCNCCC1O ⇌ O=C(Nc1nnsn1)NC1(F)CCNCCC1=O + hydrogen ([H][H]) | loss of hydrogen from the alcohol | 77.0 | 37.2 |
| O=C(Nc1nnsn1)NC1(F)CCNCCC1O + water (O) ⇌ Nc1nnsn1 + O=C(O)NC1(F)CCNCCC1O | hydrolysis of the C(=O)-N bond | -0.2 | -10.7 |
| O=C(Nc1nnsn1)NC1(F)CCNCCC1O + water (O) ⇌ NC1(F)CCNCCC1O + O=C(O)Nc1nnsn1 | hydrolysis of the C(=O)-N bond | 12.3 | 3.3 |
| O=C(Nc1nnsn1)Nc1nnns1 + water (O) ⇌ Nc1nnsn1 + O=C(O)Nc1nnns1 | hydrolysis of the C(=O)-N bond | 2.2 | -5.5 |
| O=C(Nc1nnsn1)Nc1nnns1 + water (O) ⇌ Nc1nnns1 + O=C(O)Nc1nnsn1 | hydrolysis of the C(=O)-N bond | 23.4 | 15.5 |
| O=C(Nc1snnc1C(F)(F)F)c1nccc2nccnc12 + water (O) ⇌ Nc1snnc1C(F)(F)F + O=C(O)c1nccc2nccnc12 | hydrolysis of the C(=O)-N bond | 33.4 | 21.8 |
| O=C(Nc1snnc1C(F)(F)F)c1nccc2nccnc12 + nitric acid (O[N+](=O)[O-]) ⇌ O=C(Nc1snnc1C(F)(F)F)c1nccc2nc([N+](=O)[O-])cnc12 + water (O) | nitration of the aromatic ring with nitric acid | -97.2 | -92.2 |
| O=C(Nc1snnc1C(F)(F)F)c1nccc2nccnc12 + methane (C) ⇌ Cc1nccc2nccnc12 + O=CNc1snnc1C(F)(F)F | exchange of groups with methane | 23.3 | 8.0 |
| O=C(Nc1snnc1C(F)(F)F)c1nccc2nccnc12 + chlorine (ClCl) ⇌ O=C(Nc1snnc1C(F)(F)F)c1ncc(Cl)c2nccnc12 + hydrogen chloride (Cl) | chlorination of the aromatic ring | -109.2 | -106.2 |